Conformers of CN(C)/C=C/CO (calculated, gas phase, atoms numbered as in the SMILES, hydrogens last, ±0.4 kJ/mol)

conformer,shape,energy above the lowest (kJ/mol)
1,C1-N2-C4-C5 148°; C4-C5-C6-O7 119°; C5-C6-O7-H18 -49°,0.00
2,C1-N2-C4-C5 146°; C4-C5-C6-O7 -111°; C5-C6-O7-H18 -170°,6.76
3,C1-N2-C4-C5 146°; C4-C5-C6-O7 19°; C5-C6-O7-H18 58°,7.07
4,C1-N2-C4-C5 -9°; C4-C5-C6-O7 -6°; C5-C6-O7-H18 175°,9.51